Bond dissociation enthalpy by substituent (calculated, isolated molecules, 298.15 K, ±0.6 kcal/mol):

{"substituent": "tert-butyl", "molecule": "CC(C)(C)CC(C)(C)C#N", "product": "[CH2]C(C)(C#N)CC(C)(C)C + [H]", "bond_dissociation_enthalpy_kcal_per_mol": 102.3}
{"substituent": "benzyl", "molecule": "CC(C)(C#N)CCc1ccccc1", "product": "[CH2]C(C)(C#N)CCc1ccccc1 + [H]", "bond_dissociation_enthalpy_kcal_per_mol": 103.1}
{"substituent": "hydroxymethyl", "molecule": "CC(C)(C#N)CCO", "product": "[CH2]C(C)(C#N)CCO + [H]", "bond_dissociation_enthalpy_kcal_per_mol": 103.1}
{"substituent": "amino", "molecule": "CC(C)(C#N)CN", "product": "[CH2]C(C)(C#N)CN + [H]", "bond_dissociation_enthalpy_kcal_per_mol": 103.1}
{"substituent": "hydroxy", "molecule": "CC(C)(C#N)CO", "product": "[CH2]C(C)(C#N)CO + [H]", "bond_dissociation_enthalpy_kcal_per_mol": 103.2}
{"substituent": "methylthio", "molecule": "CSCC(C)(C)C#N", "product": "[CH2]C(C)(C#N)CSC + [H]", "bond_dissociation_enthalpy_kcal_per_mol": 103.3}
{"substituent": "formyl", "molecule": "CC(C)(C#N)CC=O", "product": "[CH2]C(C)(C#N)CC=O + [H]", "bond_dissociation_enthalpy_kcal_per_mol": 103.3}
{"substituent": "acetamido", "molecule": "CC(=O)NCC(C)(C)C#N", "product": "[CH2]C(C)(C#N)CNC(C)=O + [H]", "bond_dissociation_enthalpy_kcal_per_mol": 103.4}
{"substituent": "carboxy", "molecule": "CC(C)(C#N)CC(=O)O", "product": "[CH2]C(C)(C#N)CC(=O)O + [H]", "bond_dissociation_enthalpy_kcal_per_mol": 103.4}
{"substituent": "cyclopropyl", "molecule": "CC(C)(C#N)CC1CC1", "product": "[CH2]C(C)(C#N)CC1CC1 + [H]", "bond_dissociation_enthalpy_kcal_per_mol": 103.5}
{"substituent": "methoxy", "molecule": "COCC(C)(C)C#N", "product": "[CH2]C(C)(C#N)COC + [H]", "bond_dissociation_enthalpy_kcal_per_mol": 103.5}
{"substituent": "ethyl", "molecule": "CCCC(C)(C)C#N", "product": "[CH2]C(C)(C#N)CCC + [H]", "bond_dissociation_enthalpy_kcal_per_mol": 103.6}
{"substituent": "phenyl", "molecule": "CC(C)(C#N)Cc1ccccc1", "product": "[CH2]C(C)(C#N)Cc1ccccc1 + [H]", "bond_dissociation_enthalpy_kcal_per_mol": 103.6}
{"substituent": "vinyl", "molecule": "C=CCC(C)(C)C#N", "product": "[CH2]C(C)(C#N)CC=C + [H]", "bond_dissociation_enthalpy_kcal_per_mol": 103.6}
{"substituent": "carbamoyl", "molecule": "CC(C)(C#N)CC(N)=O", "product": "[CH2]C(C)(C#N)CC(N)=O + [H]", "bond_dissociation_enthalpy_kcal_per_mol": 103.6}
{"substituent": "ethynyl", "molecule": "C#CCC(C)(C)C#N", "product": "C#CCC([CH2])(C)C#N + [H]", "bond_dissociation_enthalpy_kcal_per_mol": 103.6}
{"substituent": "methylsulfonyl", "molecule": "CC(C)(C#N)CS(C)(=O)=O", "product": "[CH2]C(C)(C#N)CS(C)(=O)=O + [H]", "bond_dissociation_enthalpy_kcal_per_mol": 103.7}
{"substituent": "trifluoromethyl", "molecule": "CC(C)(C#N)CC(F)(F)F", "product": "[CH2]C(C)(C#N)CC(F)(F)F + [H]", "bond_dissociation_enthalpy_kcal_per_mol": 103.7}
{"substituent": "acetoxy", "molecule": "CC(=O)OCC(C)(C)C#N", "product": "[CH2]C(C)(C#N)COC(C)=O + [H]", "bond_dissociation_enthalpy_kcal_per_mol": 103.7}
{"substituent": "chloro", "molecule": "CC(C)(C#N)CCl", "product": "[CH2]C(C)(C#N)CCl + [H]", "bond_dissociation_enthalpy_kcal_per_mol": 103.9}

{"substituent": "formyl", "molecule": "O=CCOC(=O)c1cccc(C(=O)O)c1", "product": "O=C[CH]OC(=O)c1cccc(C(=O)O)c1 + [H]", "bond_dissociation_enthalpy_kcal_per_mol": 88.4}
{"substituent": "acetyl", "molecule": "CC(=O)COC(=O)c1cccc(C(=O)O)c1", "product": "CC(=O)[CH]OC(=O)c1cccc(C(=O)O)c1 + [H]", "bond_dissociation_enthalpy_kcal_per_mol": 89.8}
{"substituent": "cyano", "molecule": "N#CCOC(=O)c1cccc(C(=O)O)c1", "product": "N#C[CH]OC(=O)c1cccc(C(=O)O)c1 + [H]", "bond_dissociation_enthalpy_kcal_per_mol": 90.5}
{"substituent": "carboxy", "molecule": "O=C(O)COC(=O)c1cccc(C(=O)O)c1", "product": "O=C(O)[CH]OC(=O)c1cccc(C(=O)O)c1 + [H]", "bond_dissociation_enthalpy_kcal_per_mol": 92.5}
{"substituent": "methoxycarbonyl", "molecule": "COC(=O)COC(=O)c1cccc(C(=O)O)c1", "product": "COC(=O)[CH]OC(=O)c1cccc(C(=O)O)c1 + [H]", "bond_dissociation_enthalpy_kcal_per_mol": 92.7}
{"substituent": "methylthio", "molecule": "CSCOC(=O)c1cccc(C(=O)O)c1", "product": "CS[CH]OC(=O)c1cccc(C(=O)O)c1 + [H]", "bond_dissociation_enthalpy_kcal_per_mol": 94.2}
{"substituent": "cyclopropyl", "molecule": "O=C(O)c1cccc(C(=O)OCC2CC2)c1", "product": "O=C(O)c1cccc(C(=O)O[CH]C2CC2)c1 + [H]", "bond_dissociation_enthalpy_kcal_per_mol": 95.9}
{"substituent": "mercapto", "molecule": "O=C(O)c1cccc(C(=O)OCS)c1", "product": "O=C(O)c1cccc(C(=O)O[CH]S)c1 + [H]", "bond_dissociation_enthalpy_kcal_per_mol": 96.7}
{"substituent": "chloro", "molecule": "O=C(O)c1cccc(C(=O)OCCl)c1", "product": "O=C(O)c1cccc(C(=O)O[CH]Cl)c1 + [H]", "bond_dissociation_enthalpy_kcal_per_mol": 97.0}
{"substituent": "methyl", "molecule": "CCOC(=O)c1cccc(C(=O)O)c1", "product": "C[CH]OC(=O)c1cccc(C(=O)O)c1 + [H]", "bond_dissociation_enthalpy_kcal_per_mol": 97.7}
{"substituent": "methoxy", "molecule": "COCOC(=O)c1cccc(C(=O)O)c1", "product": "CO[CH]OC(=O)c1cccc(C(=O)O)c1 + [H]", "bond_dissociation_enthalpy_kcal_per_mol": 97.8}
{"substituent": "ethyl", "molecule": "CCCOC(=O)c1cccc(C(=O)O)c1", "product": "CC[CH]OC(=O)c1cccc(C(=O)O)c1 + [H]", "bond_dissociation_enthalpy_kcal_per_mol": 98.1}
{"substituent": "hydroxy", "molecule": "O=C(O)c1cccc(C(=O)OCO)c1", "product": "O=C(O)c1cccc(C(=O)O[CH]O)c1 + [H]", "bond_dissociation_enthalpy_kcal_per_mol": 98.2}
{"substituent": "isopropyl", "molecule": "CC(C)COC(=O)c1cccc(C(=O)O)c1", "product": "CC(C)[CH]OC(=O)c1cccc(C(=O)O)c1 + [H]", "bond_dissociation_enthalpy_kcal_per_mol": 98.2}
{"substituent": "aminomethyl", "molecule": "NCCOC(=O)c1cccc(C(=O)O)c1", "product": "NC[CH]OC(=O)c1cccc(C(=O)O)c1 + [H]", "bond_dissociation_enthalpy_kcal_per_mol": 98.3}
{"substituent": "methylsulfonyl", "molecule": "CS(=O)(=O)COC(=O)c1cccc(C(=O)O)c1", "product": "CS(=O)(=O)[CH]OC(=O)c1cccc(C(=O)O)c1 + [H]", "bond_dissociation_enthalpy_kcal_per_mol": 99.0}
{"substituent": "hydroxymethyl", "molecule": "O=C(O)c1cccc(C(=O)OCCO)c1", "product": "O=C(O)c1cccc(C(=O)O[CH]CO)c1 + [H]", "bond_dissociation_enthalpy_kcal_per_mol": 99.3}
{"substituent": "H", "molecule": "COC(=O)c1cccc(C(=O)O)c1", "product": "[CH2]OC(=O)c1cccc(C(=O)O)c1 + [H]", "bond_dissociation_enthalpy_kcal_per_mol": 99.3}
{"substituent": "nitro", "molecule": "O=C(O)c1cccc(C(=O)OC[N+](=O)[O-])c1", "product": "O=C(O)c1cccc(C(=O)O[CH][N+](=O)[O-])c1 + [H]", "bond_dissociation_enthalpy_kcal_per_mol": 100.0}
{"substituent": "fluoro", "molecule": "O=C(O)c1cccc(C(=O)OCF)c1", "product": "O=C(O)c1cccc(C(=O)O[CH]F)c1 + [H]", "bond_dissociation_enthalpy_kcal_per_mol": 101.4}

{"substituent": "H", "molecule": "CC(C)(C)CC(=O)Nc1ccccc1", "product": "CC(C)(C)CC([NH])=O + [c]1ccccc1", "bond_dissociation_enthalpy_kcal_per_mol": 110.1}
{"substituent": "methyl", "molecule": "Cc1cccc(NC(=O)CC(C)(C)C)c1", "product": "Cc1c[c]ccc1 + CC(C)(C)CC([NH])=O", "bond_dissociation_enthalpy_kcal_per_mol": 110.2}
{"substituent": "bromo", "molecule": "CC(C)(C)CC(=O)Nc1cccc(Br)c1", "product": "CC(C)(C)CC([NH])=O + Brc1c[c]ccc1", "bond_dissociation_enthalpy_kcal_per_mol": 110.2}
{"substituent": "chloro", "molecule": "CC(C)(C)CC(=O)Nc1cccc(Cl)c1", "product": "CC(C)(C)CC([NH])=O + Clc1c[c]ccc1", "bond_dissociation_enthalpy_kcal_per_mol": 110.2}
{"substituent": "tert-butyl", "molecule": "CC(C)(C)CC(=O)Nc1cccc(C(C)(C)C)c1", "product": "CC(C)(C)CC([NH])=O + CC(C)(C)c1c[c]ccc1", "bond_dissociation_enthalpy_kcal_per_mol": 110.4}
{"substituent": "hydroxymethyl", "molecule": "CC(C)(C)CC(=O)Nc1cccc(CO)c1", "product": "CC(C)(C)CC([NH])=O + OCc1c[c]ccc1", "bond_dissociation_enthalpy_kcal_per_mol": 110.4}
{"substituent": "isopropyl", "molecule": "CC(C)c1cccc(NC(=O)CC(C)(C)C)c1", "product": "CC(C)c1c[c]ccc1 + CC(C)(C)CC([NH])=O", "bond_dissociation_enthalpy_kcal_per_mol": 110.4}
{"substituent": "vinyl", "molecule": "C=Cc1cccc(NC(=O)CC(C)(C)C)c1", "product": "C=Cc1c[c]ccc1 + CC(C)(C)CC([NH])=O", "bond_dissociation_enthalpy_kcal_per_mol": 110.4}
{"substituent": "acetoxy", "molecule": "CC(=O)Oc1cccc(NC(=O)CC(C)(C)C)c1", "product": "CC(=O)Oc1c[c]ccc1 + CC(C)(C)CC([NH])=O", "bond_dissociation_enthalpy_kcal_per_mol": 110.5}
{"substituent": "aminomethyl", "molecule": "CC(C)(C)CC(=O)Nc1cccc(CN)c1", "product": "CC(C)(C)CC([NH])=O + NCc1c[c]ccc1", "bond_dissociation_enthalpy_kcal_per_mol": 110.6}
{"substituent": "amino", "molecule": "CC(C)(C)CC(=O)Nc1cccc(N)c1", "product": "CC(C)(C)CC([NH])=O + Nc1c[c]ccc1", "bond_dissociation_enthalpy_kcal_per_mol": 110.7}
{"substituent": "dimethylamino", "molecule": "CN(C)c1cccc(NC(=O)CC(C)(C)C)c1", "product": "CN(C)c1c[c]ccc1 + CC(C)(C)CC([NH])=O", "bond_dissociation_enthalpy_kcal_per_mol": 110.7}
{"substituent": "cyano", "molecule": "CC(C)(C)CC(=O)Nc1cccc(C#N)c1", "product": "CC(C)(C)CC([NH])=O + N#Cc1c[c]ccc1", "bond_dissociation_enthalpy_kcal_per_mol": 110.8}
{"substituent": "methoxy", "molecule": "COc1cccc(NC(=O)CC(C)(C)C)c1", "product": "COc1c[c]ccc1 + CC(C)(C)CC([NH])=O", "bond_dissociation_enthalpy_kcal_per_mol": 110.9}
{"substituent": "methoxycarbonyl", "molecule": "COC(=O)c1cccc(NC(=O)CC(C)(C)C)c1", "product": "COC(=O)c1c[c]ccc1 + CC(C)(C)CC([NH])=O", "bond_dissociation_enthalpy_kcal_per_mol": 110.9}
{"substituent": "acetyl", "molecule": "CC(=O)c1cccc(NC(=O)CC(C)(C)C)c1", "product": "CC(=O)c1c[c]ccc1 + CC(C)(C)CC([NH])=O", "bond_dissociation_enthalpy_kcal_per_mol": 110.9}
{"substituent": "carboxy", "molecule": "CC(C)(C)CC(=O)Nc1cccc(C(=O)O)c1", "product": "CC(C)(C)CC([NH])=O + O=C(O)c1c[c]ccc1", "bond_dissociation_enthalpy_kcal_per_mol": 110.9}
{"substituent": "hydroxy", "molecule": "CC(C)(C)CC(=O)Nc1cccc(O)c1", "product": "CC(C)(C)CC([NH])=O + Oc1c[c]ccc1", "bond_dissociation_enthalpy_kcal_per_mol": 111.1}
{"substituent": "nitro", "molecule": "CC(C)(C)CC(=O)Nc1cccc([N+](=O)[O-])c1", "product": "CC(C)(C)CC([NH])=O + O=[N+]([O-])c1c[c]ccc1", "bond_dissociation_enthalpy_kcal_per_mol": 111.1}
{"substituent": "carbamoyl", "molecule": "CC(C)(C)CC(=O)Nc1cccc(C(N)=O)c1", "product": "CC(C)(C)CC([NH])=O + NC(=O)c1c[c]ccc1", "bond_dissociation_enthalpy_kcal_per_mol": 111.3}